# Vibrations (calculated, gas phase, harmonic)

## O=C(Oc1ccccc1)c1ccnnn1, C10H7N3O2

Vibrational wavenumbers, cm⁻¹: 19, 35, 49, 80, 154, 169, 260, 315, 327, 384, 416, 440, 462, 511, 580, 622, 679, 698, 721, 739, 766, 814, 833, 841, 882, 892, 933, 946, 982, 1004, 1011, 1017, 1021, 1045, 1091, 1096, 1138, 1166, 1173, 1187, 1237, 1300, 1324, 1349, 1356, 1427, 1492, 1530, 1581, 1613, 1644, 1651, 1794, 3190, 3199, 3204, 3209, 3216, 3222, 3231
Zero-point energy: 4.294 eV
Entropy at 298.15 K (vibrations below 60 cm^-1 counted as 60): 456.0 J/(mol K)
Rotational constants (GHz): 2.217, 0.282, 0.264

## CP(C)CCC=O, C5H11OP

Vibrational wavenumbers, cm⁻¹: 44, 85, 119, 173, 193, 204, 224, 252, 298, 314, 628, 663, 694, 729, 784, 805, 832, 881, 910, 924, 965, 1023, 1086, 1182, 1226, 1308, 1317, 1332, 1374, 1417, 1456, 1464, 1468, 1472, 1478, 1483, 1782, 2922, 3019, 3022, 3026, 3034, 3053, 3091, 3111, 3113, 3124, 3128
Zero-point energy: 4.106 eV
Entropy at 298.15 K (vibrations below 60 cm^-1 counted as 60): 403.3 J/(mol K)
Rotational constants (GHz): 4.382, 1.002, 0.908

## O=[N+]([O-])CNS(=O)(=O)c1ccccc1, C7H8N2O4S

Vibrational wavenumbers, cm⁻¹: 34, 45, 60, 65, 120, 191, 227, 237, 320, 346, 362, 406, 426, 465, 524, 528, 577, 593, 605, 622, 700, 703, 745, 766, 834, 862, 897, 949, 997, 1015, 1016, 1046, 1064, 1101, 1119, 1178, 1197, 1198, 1212, 1258, 1327, 1348, 1356, 1406, 1410, 1464, 1482, 1490, 1516, 1626, 1632, 1637, 3105, 3188, 3191, 3200, 3207, 3214, 3218, 3582
Zero-point energy: 4.353 eV
Entropy at 298.15 K (vibrations below 60 cm^-1 counted as 60): 468.9 J/(mol K)
Rotational constants (GHz): 0.774, 0.668, 0.466

## C#CCC[P@@H]c1ccc([N+](=O)[O-])cc1, C10H10NO2P

Vibrational wavenumbers, cm⁻¹: 23, 33, 56, 58, 105, 135, 185, 210, 269, 294, 306, 336, 360, 411, 487, 514, 528, 544, 636, 641, 647, 656, 686, 704, 736, 760, 852, 860, 866, 866, 899, 937, 986, 991, 998, 1035, 1046, 1117, 1123, 1135, 1181, 1204, 1230, 1310, 1315, 1340, 1363, 1386, 1421, 1454, 1483, 1520, 1582, 1632, 1646, 2174, 2426, 3042, 3046, 3083, 3098, 3177, 3195, 3232, 3234, 3461
Zero-point energy: 4.852 eV
Entropy at 298.15 K (vibrations below 60 cm^-1 counted as 60): 490.9 J/(mol K)
Rotational constants (GHz): 1.203, 0.318, 0.283

## CSc1csc(/C=C/[C@@H]2CCS[C@H]2OC(F)(F)F)n1, C11H12F3NOS3

Vibrational wavenumbers, cm⁻¹: 11, 24, 32, 39, 45, 66, 76, 83, 120, 140, 172, 179, 204, 226, 244, 277, 284, 314, 356, 376, 423, 458, 472, 508, 537, 580, 625, 632, 636, 666, 671, 688, 702, 716, 733, 744, 814, 853, 863, 878, 897, 913, 929, 972, 982, 990, 997, 1006, 1031, 1074, 1100, 1111, 1167, 1169, 1191, 1228, 1246, 1262, 1266, 1286, 1300, 1310, 1319, 1324, 1346, 1355, 1367, 1403, 1468, 1472, 1490, 1493, 1508, 1513, 1703, 3057, 3064, 3073, 3088, 3116, 3118, 3136, 3139, 3151, 3165, 3175, 3261
Zero-point energy: 6.025 eV
Entropy at 298.15 K (vibrations below 60 cm^-1 counted as 60): 610.2 J/(mol K)
Rotational constants (GHz): 0.498, 0.113, 0.098

## O=C(c1cccnn1)[C@@H](C1CCSCC1)C(F)(F)F, C12H13F3N2OS

Vibrational wavenumbers, cm⁻¹: 14, 35, 46, 62, 75, 108, 137, 145, 160, 202, 231, 250, 283, 294, 304, 344, 370, 402, 415, 425, 436, 478, 537, 546, 604, 635, 663, 685, 711, 721, 744, 766, 802, 824, 842, 871, 890, 921, 952, 980, 1005, 1024, 1029, 1039, 1048, 1065, 1068, 1101, 1107, 1113, 1144, 1163, 1174, 1190, 1205, 1222, 1236, 1265, 1282, 1290, 1314, 1321, 1346, 1356, 1374, 1394, 1397, 1420, 1422, 1469, 1471, 1475, 1477, 1491, 1600, 1622, 1758, 3020, 3035, 3037, 3040, 3045, 3072, 3100, 3102, 3108, 3109, 3196, 3211, 3224
Zero-point energy: 6.614 eV
Entropy at 298.15 K (vibrations below 60 cm^-1 counted as 60): 557.0 J/(mol K)
Rotational constants (GHz): 0.519, 0.221, 0.181